**Calculated conformers (isolated molecules, atoms numbered as in the SMILES, hydrogens last, from a machine-learned potential, ±0.004 eV)**

C[C@H](CCc1ccccc1)C(=O)NCC(F)(F)F

| conformer | shape | ΔE (eV) |
| --- | --- | --- |
| 1 | C1-C2-C3-C4 155°; C2-C3-C4-C5 52°; C3-C4-C5-C6 64°; C1-C2-C11-O12 65°; C2-C11-N13-C14 -178° | 0.000 |
| 2 | C1-C2-C3-C4 68°; C2-C3-C4-C5 59°; C3-C4-C5-C6 -110°; C1-C2-C11-O12 38°; C2-C11-N13-C14 -169° | 0.051 |
| 3 | C1-C2-C3-C4 69°; C2-C3-C4-C5 61°; C3-C4-C5-C6 -105°; C1-C2-C11-O12 40°; C2-C11-N13-C14 -179° | 0.067 |
| 4 | C1-C2-C3-C4 178°; C2-C3-C4-C5 -65°; C3-C4-C5-C6 -82°; C1-C2-C11-O12 -112°; C2-C11-N13-C14 177° | 0.071 |
| 5 | C1-C2-C3-C4 -64°; C2-C3-C4-C5 -176°; C3-C4-C5-C6 -90°; C1-C2-C11-O12 20°; C2-C11-N13-C14 -170° | 0.074 |

CC[C@H](C(=O)NCBr)C(F)(F)F

| conformer | shape | ΔE (eV) |
| --- | --- | --- |
| 1 | C1-C2-C3-C4 -57°; C2-C3-C4-O5 105°; C3-C4-N6-C7 168°; C4-N6-C7-Br8 -89°; C2-C3-C9-F10 55° | 0.000 |
| 2 | C1-C2-C3-C4 -66°; C2-C3-C4-O5 -36°; C3-C4-N6-C7 -173°; C4-N6-C7-Br8 89°; C2-C3-C9-F10 59° | 0.030 |
| 3 | C1-C2-C3-C4 -169°; C2-C3-C4-O5 97°; C3-C4-N6-C7 169°; C4-N6-C7-Br8 -88°; C2-C3-C9-F10 -70° | 0.067 |
| 4 | C1-C2-C3-C4 -67°; C2-C3-C4-O5 -34°; C3-C4-N6-C7 -8°; C4-N6-C7-Br8 -77°; C2-C3-C9-F10 -62° | 0.100 |
| 5 | C1-C2-C3-C4 -68°; C2-C3-C4-O5 -68°; C3-C4-N6-C7 6°; C4-N6-C7-Br8 77°; C2-C3-C9-F10 -70° | 0.196 |

CC[C@H](C(=O)NCC(C)C)C(C)C

| conformer | shape | ΔE (eV) |
| --- | --- | --- |
| 1 | C1-C2-C3-C4 -56°; C2-C3-C4-O5 -62°; C3-C4-N6-C7 -172°; C4-N6-C7-C8 -102°; N6-C7-C8-C9 -58° | 0.000 |
| 2 | C1-C2-C3-C4 69°; C2-C3-C4-O5 -77°; C3-C4-N6-C7 180°; C4-N6-C7-C8 -79°; N6-C7-C8-C9 -62° | 0.015 |
| 3 | C1-C2-C3-C4 -67°; C2-C3-C4-O5 -38°; C3-C4-N6-C7 173°; C4-N6-C7-C8 -80°; N6-C7-C8-C9 175° | 0.015 |
| 4 | C1-C2-C3-C4 -179°; C2-C3-C4-O5 -55°; C3-C4-N6-C7 177°; C4-N6-C7-C8 -81°; N6-C7-C8-C9 174° | 0.024 |
| 5 | C1-C2-C3-C4 -60°; C2-C3-C4-O5 130°; C3-C4-N6-C7 177°; C4-N6-C7-C8 -84°; N6-C7-C8-C9 175° | 0.069 |

CC[C@H](C(=O)NCCO)C1CC1

| conformer | shape | ΔE (eV) |
| --- | --- | --- |
| 1 | C1-C2-C3-C4 -63°; C2-C3-C4-O5 -46°; C3-C4-N6-C7 171°; C4-N6-C7-C8 72°; N6-C7-C8-O9 -82°; hydrogen bond O9-H···O5 1.85 Å | 0.000 |
| 2 | C1-C2-C3-C4 -56°; C2-C3-C4-O5 118°; C3-C4-N6-C7 -174°; C4-N6-C7-C8 -68°; N6-C7-C8-O9 85°; hydrogen bond O9-H···O5 1.85 Å | 0.031 |
| 3 | C1-C2-C3-C4 -63°; C2-C3-C4-O5 -53°; C3-C4-N6-C7 176°; C4-N6-C7-C8 -140°; N6-C7-C8-O9 -56° | 0.053 |
| 4 | C1-C2-C3-C4 -63°; C2-C3-C4-O5 -48°; C3-C4-N6-C7 175°; C4-N6-C7-C8 -112°; N6-C7-C8-O9 -61° | 0.054 |
| 5 | C1-C2-C3-C4 -63°; C2-C3-C4-O5 -49°; C3-C4-N6-C7 178°; C4-N6-C7-C8 -81°; N6-C7-C8-O9 -61° | 0.062 |

CC[C@H](C(=O)NCc1ccccc1)N(C)C

| conformer | shape | ΔE (eV) |
| --- | --- | --- |
| 1 | C1-C2-C3-C4 -50°; C2-C3-C4-O5 95°; C3-C4-N6-C7 -178°; C4-N6-C7-C8 -162°; N6-C7-C8-C9 -117° | 0.000 |
| 2 | C1-C2-C3-C4 -79°; C2-C3-C4-O5 17°; C3-C4-N6-C7 177°; C4-N6-C7-C8 -179°; N6-C7-C8-C9 -89° | 0.025 |
| 3 | C1-C2-C3-C4 -168°; C2-C3-C4-O5 39°; C3-C4-N6-C7 -172°; C4-N6-C7-C8 91°; N6-C7-C8-C9 103°; hydrogen bond N6-H···N14 2.12 Å | 0.026 |
| 4 | C1-C2-C3-C4 -144°; C2-C3-C4-O5 84°; C3-C4-N6-C7 171°; C4-N6-C7-C8 -93°; N6-C7-C8-C9 71° | 0.040 |
| 5 | C1-C2-C3-C4 -67°; C2-C3-C4-O5 -57°; C3-C4-N6-C7 -174°; C4-N6-C7-C8 91°; N6-C7-C8-C9 -73° | 0.059 |

CC[C@H](CC(=O)O)C(=O)NCN

| conformer | shape | ΔE (eV) |
| --- | --- | --- |
| 1 | C1-C2-C3-C4 60°; C2-C3-C4-C5 171°; C3-C4-C5-O6 -1°; C4-C5-O7-H21 -180°; C2-C3-C8-O9 86° | 0.000 |
| 2 | C1-C2-C3-C4 -178°; C2-C3-C4-C5 168°; C3-C4-C5-O6 -7°; C4-C5-O7-H21 179°; C2-C3-C8-O9 52° | 0.055 |
| 3 | C1-C2-C3-C4 -55°; C2-C3-C4-C5 -45°; C3-C4-C5-O6 -29°; C4-C5-O7-H21 177°; C2-C3-C8-O9 -109°; hydrogen bond N10-H···O6 1.96 Å | 0.059 |
| 4 | C1-C2-C3-C4 -65°; C2-C3-C4-C5 176°; C3-C4-C5-O6 -4°; C4-C5-O7-H21 -180°; C2-C3-C8-O9 74° | 0.096 |
| 5 | C1-C2-C3-C4 -56°; C2-C3-C4-C5 -49°; C3-C4-C5-O6 -20°; C4-C5-O7-H21 177°; C2-C3-C8-O9 -123°; hydrogen bond N10-H···O6 1.98 Å | 0.113 |